Electron affinities of radicals, computed (gas phase, 298.15 K, ±2 kJ/mol)

radical	anion	electron affinity (kJ/mol)
CN(C)c1ccnc([S])c1	CN(C)c1ccnc([S-])c1	238